**Conformers of C=C/C=C(/C(=O)CF)c1ccc(C#N)cc1 (calculated, isolated molecules, atoms numbered as in the SMILES, hydrogens last, machine-learned potential, ±0.1 kcal/mol)**

{"conformer": "1", "shape": "C1-C2-C3-C4 177°; C3-C4-C5-O6 -163°; C4-C5-C7-F8 42°; C3-C4-C9-C10 122°", "delta_e_kcal_per_mol": 0.00}
{"conformer": "2", "shape": "C1-C2-C3-C4 -178°; C3-C4-C5-O6 24°; C4-C5-C7-F8 35°; C3-C4-C9-C10 58°", "delta_e_kcal_per_mol": 0.68}
{"conformer": "3", "shape": "C1-C2-C3-C4 180°; C3-C4-C5-O6 0°; C4-C5-C7-F8 -180°; C3-C4-C9-C10 -90°", "delta_e_kcal_per_mol": 0.97}
{"conformer": "4", "shape": "C1-C2-C3-C4 -180°; C3-C4-C5-O6 180°; C4-C5-C7-F8 180°; C3-C4-C9-C10 -90°", "delta_e_kcal_per_mol": 1.72}
{"conformer": "5", "shape": "C1-C2-C3-C4 -32°; C3-C4-C5-O6 -160°; C4-C5-C7-F8 41°; C3-C4-C9-C10 -61°", "delta_e_kcal_per_mol": 4.02}